Calculated positions (Å) and forces (eV/Å, ±0.009), distorted molecules. Atoms in the order of the SMILES, hydrogens last

# CC(=O)CCO/C=C/C1CCC1

Energy above the relaxed shape: 1.638 eV

Positions:
C1 4.987 2.010 0.216
C2 3.840 1.193 0.101
O3 3.804 0.076 -0.396
C4 2.454 1.769 0.606
C5 1.243 0.798 0.261
O6 0.163 1.576 0.794
C7 -1.023 0.848 0.732
C8 -1.234 -0.339 0.047
C9 -2.585 -0.868 -0.021
C10 -2.813 -2.328 0.370
C11 -3.774 -2.469 -0.700
C12 -3.130 -1.266 -1.381
H13 4.914 2.909 -0.435
H14 5.183 2.341 1.192
H15 5.948 1.394 -0.117
H16 2.457 2.778 0.018
H17 2.606 1.993 1.675
H18 1.216 0.650 -0.775
H19 1.434 -0.122 0.805
H20 -1.847 1.476 1.022
H21 -0.382 -0.890 -0.410
H22 -3.327 -0.148 0.470
H23 -3.156 -2.559 1.480
H24 -1.971 -2.941 0.274
H25 -4.861 -2.225 -0.498
H26 -3.924 -3.386 -1.304
H27 -2.312 -1.552 -2.063
H28 -3.733 -0.582 -1.975

Forces:
C1 4.510 0.152 -2.237
C2 -4.528 -2.251 0.041
O3 0.727 0.456 0.069
C4 1.847 0.479 -1.940
C5 2.519 3.200 2.814
O6 -1.104 -2.187 -0.412
C7 0.559 -0.675 -2.082
C8 1.761 2.308 1.426
C9 -1.013 0.920 0.611
C10 -0.931 -0.148 5.247
C11 -3.871 -0.758 -3.031
C12 0.269 -0.016 -1.810
H13 -0.009 -0.572 0.405
H14 -0.009 0.534 1.432
H15 -2.043 1.321 0.549
H16 -0.764 -1.545 1.190
H17 -0.616 -0.057 -0.344
H18 -0.438 -0.256 -1.441
H19 -0.431 -0.222 -0.016
H20 -0.210 -0.127 0.461
H21 -0.863 0.345 0.417
H22 0.976 -1.127 -0.381
H23 0.447 0.615 -2.055
H24 1.518 -0.657 -0.579
H25 1.233 0.073 0.544
H26 0.765 0.177 0.431
H27 -0.082 -0.157 0.371
H28 -0.223 0.175 0.321

# CO/C(CN)=N/C[Si](C)(C)C

Energy above the relaxed shape: 2.608 eV

Positions:
C1 2.928 -1.986 -0.457
O2 2.744 -0.983 0.664
C3 1.831 -0.043 0.435
C4 1.727 0.781 1.614
N5 1.432 0.095 2.869
N6 1.162 0.042 -0.738
C7 0.188 1.135 -0.844
Si8 -1.480 0.379 -0.730
C9 -1.709 -0.177 1.010
C10 -2.706 1.822 -0.993
C11 -1.833 -0.927 -1.919
H12 3.617 -2.644 -0.146
H13 1.936 -2.460 -0.695
H14 3.263 -1.401 -1.350
H15 0.937 1.526 1.544
H16 2.621 1.314 1.830
H17 0.664 -0.377 2.884
H18 2.136 -0.708 2.986
H19 0.289 1.449 -1.996
H20 0.281 2.021 -0.298
H21 -1.062 -1.010 1.181
H22 -1.469 0.546 1.733
H23 -2.766 -0.646 1.126
H24 -3.844 1.414 -0.960
H25 -2.619 2.164 -2.019
H26 -2.615 2.593 -0.363
H27 -1.673 -0.658 -2.877
H28 -1.029 -1.885 -1.705
H29 -2.739 -1.415 -1.881

Forces:
C1 -3.408 3.884 -1.068
O2 0.526 -2.157 -1.722
C3 -1.731 -0.490 -4.375
C4 -1.692 1.315 2.097
N5 7.602 0.757 0.647
N6 2.227 0.179 3.962
C7 0.607 -1.424 -4.560
Si8 -1.664 1.913 1.012
C9 -2.065 -2.124 -0.783
C10 -2.637 -4.490 -2.653
C11 3.705 -3.694 2.609
H12 2.371 -2.187 1.293
H13 1.039 0.509 0.334
H14 -0.296 -0.641 0.732
H15 0.120 0.065 -0.413
H16 0.953 0.469 -0.308
H17 -6.427 -3.071 -0.349
H18 -0.969 1.848 -0.131
H19 -0.298 -0.313 2.272
H20 0.476 1.211 1.125
H21 0.657 -0.730 0.196
H22 -0.139 1.086 1.008
H23 1.568 1.144 0.090
H24 2.527 0.867 0.191
H25 0.131 0.298 -0.222
H26 0.334 2.873 2.444
H27 0.684 0.984 -3.268
H28 -1.927 2.653 -0.581
H29 -2.271 -0.736 0.421

# CC(C)(C)CSSCc1ccc(N)cc1

Energy above the relaxed shape: 0.563 eV

Positions:
C1 1.307 -3.072 -1.452
C2 0.418 -2.111 -0.728
C3 -1.042 -2.376 -0.987
C4 0.663 -2.159 0.850
C5 0.676 -0.631 -1.149
S6 2.403 -0.115 -0.890
S7 2.396 1.785 -1.710
C8 1.912 2.807 -0.281
C9 0.620 2.482 0.313
C10 0.540 1.679 1.505
C11 -0.690 1.233 1.980
C12 -1.868 1.587 1.292
N13 -3.086 1.079 1.769
C14 -1.806 2.337 0.154
C15 -0.589 2.774 -0.342
H16 1.004 -4.111 -1.151
H17 2.380 -2.904 -1.276
H18 1.160 -3.028 -2.540
H19 -1.305 -3.365 -0.634
H20 -1.735 -1.650 -0.484
H21 -1.237 -2.298 -2.039
H22 0.072 -1.482 1.360
H23 1.720 -2.007 1.034
H24 0.421 -3.237 1.178
H25 -0.002 0.066 -0.664
H26 0.455 -0.552 -2.231
H27 1.909 3.849 -0.712
H28 2.689 2.808 0.490
H29 1.447 1.391 2.008
H30 -0.709 0.661 2.894
H31 -3.094 0.885 2.739
H32 -3.871 1.652 1.513
H33 -2.657 2.623 -0.344
H34 -0.555 3.364 -1.243

Forces:
C1 0.051 -1.296 -0.330
C2 0.141 2.128 2.317
C3 -0.754 0.549 0.536
C4 0.826 -3.728 -2.307
C5 -0.268 -0.574 -1.182
S6 -0.090 0.527 -0.232
S7 0.035 -0.641 0.366
C8 0.969 1.721 -0.313
C9 -1.622 -1.397 1.114
C10 -0.398 0.757 -1.309
C11 0.483 0.691 -0.557
C12 0.070 -1.238 1.622
N13 -0.056 0.335 -0.920
C14 1.790 0.234 0.048
C15 0.932 -0.028 0.567
H16 0.567 0.774 -0.175
H17 -0.436 -0.162 0.148
H18 -0.056 0.145 0.204
H19 -0.129 -0.308 -0.036
H20 0.797 -0.512 -0.257
H21 -0.232 -0.149 -0.655
H22 -1.175 1.401 0.966
H23 0.127 0.174 0.266
H24 0.275 1.599 -0.243
H25 0.057 -0.120 0.358
H26 0.289 0.031 0.345
H27 -0.019 -0.915 0.290
H28 0.052 -0.209 -0.294
H29 0.174 0.016 0.101
H30 -0.237 -0.149 0.026
H31 0.037 -0.148 0.755
H32 -0.160 -0.023 -0.009
H33 -1.982 0.450 -1.019
H34 -0.055 0.065 -0.191

# C=C(/C=C/Cl)c1ccc(N)cc1

Energy above the relaxed shape: 0.384 eV

Positions:
C1 1.225 1.273 2.394
C2 0.740 1.360 1.145
C3 0.720 2.644 0.450
C4 0.245 2.794 -0.790
Cl5 0.229 4.320 -1.589
C6 0.211 0.161 0.440
C7 1.042 -0.624 -0.358
C8 0.552 -1.741 -1.020
C9 -0.791 -2.101 -0.904
N10 -1.302 -3.189 -1.615
C11 -1.630 -1.312 -0.114
C12 -1.132 -0.197 0.546
H13 1.246 0.329 2.917
H14 1.607 2.147 2.904
H15 1.109 3.506 0.978
H16 -0.159 1.984 -1.377
H17 1.961 -0.392 -0.446
H18 1.214 -2.338 -1.635
H19 -2.126 -3.598 -1.209
H20 -0.619 -3.892 -1.840
H21 -2.676 -1.572 -0.022
H22 -1.794 0.405 1.153

Forces:
C1 0.008 0.027 -0.013
C2 0.006 -0.030 0.002
C3 -0.016 0.010 -0.037
C4 0.019 0.005 0.045
Cl5 0.003 0.006 -0.002
C6 -0.101 -0.059 -0.014
C7 -6.243 -1.579 0.606
C8 -0.097 0.008 0.027
C9 -0.020 -0.016 -0.013
N10 0.016 0.024 -0.008
C11 0.009 -0.014 -0.016
C12 -0.005 0.028 0.018
H13 -0.005 -0.016 0.009
H14 0.000 0.002 0.002
H15 0.005 0.009 0.007
H16 -0.011 -0.018 -0.017
H17 6.466 1.630 -0.625
H18 0.002 0.005 0.008
H19 -0.027 -0.014 0.011
H20 0.006 -0.010 -0.002
H21 0.003 -0.001 0.005
H22 -0.017 0.001 0.008

# FC(F)(F)/C=C/[SiH3]

Energy above the relaxed shape: 0.145 eV

Positions:
F1 0.184 2.809 -0.880
C2 0.194 1.534 -1.382
F3 1.458 1.292 -1.747
F4 -0.534 1.495 -2.443
C5 -0.282 0.580 -0.322
C6 0.404 -0.450 0.140
Si7 -0.246 -1.607 1.462
H8 -1.323 0.738 -0.034
H9 1.469 -0.548 -0.198
H10 -0.235 -3.022 0.944
H11 0.553 -1.556 2.652
H12 -1.613 -1.224 1.789

Forces:
F1 -0.198 -0.648 -0.474
C2 1.496 0.413 2.163
F3 0.059 -0.016 -0.008
F4 -1.194 0.164 -1.427
C5 -1.038 0.312 -0.494
C6 1.674 -0.449 0.330
Si7 -0.176 -0.587 -1.059
H8 0.252 0.113 -0.028
H9 -1.068 -0.009 0.222
H10 0.010 0.500 0.169
H11 0.511 0.087 0.580
H12 -0.326 0.120 0.026

# OC[C@H]1CCC=C[C@@H]1F

Energy above the relaxed shape: 0.977 eV

Positions:
O1 1.988 2.079 -1.101
C2 1.421 0.809 -1.353
C3 0.248 0.471 -0.446
C4 -0.481 -0.784 -0.919
C5 -1.752 -1.022 -0.110
C6 -1.519 -0.833 1.360
C7 -0.418 -0.267 1.855
C8 0.687 0.236 0.986
F9 1.166 1.440 1.538
H10 2.077 2.180 -0.150
H11 0.984 0.836 -2.700
H12 2.179 0.019 -1.269
H13 -0.447 1.315 -0.447
H14 -0.718 -0.694 -1.980
H15 0.183 -1.646 -0.813
H16 -2.136 -2.026 -0.293
H17 -2.537 -0.334 -0.436
H18 -2.291 -1.171 2.040
H19 -0.277 -0.154 2.923
H20 1.541 -0.448 1.008

Forces:
O1 -0.144 -0.304 -0.388
C2 -1.032 0.345 -3.226
C3 -0.119 0.066 -0.360
C4 -0.063 -0.009 0.027
C5 0.050 -0.021 0.026
C6 0.001 0.019 -0.021
C7 -0.019 -0.014 0.006
C8 0.066 -0.002 -0.007
F9 0.009 0.003 -0.005
H10 -0.064 -0.029 0.106
H11 1.365 -0.124 4.171
H12 -0.079 0.056 -0.336
H13 -0.010 0.007 0.008
H14 0.021 0.019 0.012
H15 0.017 -0.017 -0.001
H16 -0.002 -0.005 -0.005
H17 -0.016 0.017 -0.004
H18 -0.007 0.000 0.011
H19 0.005 0.004 -0.022
H20 0.022 -0.011 0.008